**Heats of reaction, computed (isolated molecules, 298.15 K, machine-learned potential, ±0.8 kcal/mol)**

| reaction | type | heat of reaction (kcal/mol) | Gibbs energy of reaction (kcal/mol) |
| --- | --- | --- | --- |
| CP(C)c1cccc(CC(N)=O)c1 + nitric acid (O[N+](=O)[O-]) = CP(C)c1ccc([N+](=O)[O-])c(CC(N)=O)c1 + water (O) | nitration of the aromatic ring with nitric acid | -30.0 | -27.6 |
| CP(C)c1cccc(CC(N)=O)c1 + chlorine (ClCl) = CP(CCl)c1cccc(CC(N)=O)c1 + hydrogen chloride (Cl) | chlorination of a saturated carbon | -28.2 | -27.0 |
| CP(C)c1cccc(CC(N)=O)c1 + methane (C) = CCc1cccc(P(C)C)c1 + formamide (NC=O) | exchange of groups with methane | 8.9 | 6.5 |
| CP(C)c1cccc(CC(N)=O)c1 + chlorine (ClCl) = CP(C)c1cc(Cl)cc(CC(N)=O)c1 + hydrogen chloride (Cl) | chlorination of the aromatic ring | -29.2 | -28.7 |
| CP(C)c1cccc(CC(N)=O)c1 + nitric acid (O[N+](=O)[O-]) = CP(C)c1cccc(CC(N)=O)c1[N+](=O)[O-] + water (O) | nitration of the aromatic ring with nitric acid | -28.6 | -26.0 |
| CP(C)c1cccc(CC(N)=O)c1 + water (O) = CP(C)c1cccc(CC(=O)O)c1 + ammonia (N) | hydrolysis of the C(=O)-N bond | 2.2 | 2.4 |
| CP(C)c1cccc(CC(N)=O)c1 + chlorine (ClCl) = CP(C)c1cccc(C(Cl)C(N)=O)c1 + hydrogen chloride (Cl) | chlorination of a saturated carbon | -26.7 | -25.8 |
| CP(C)c1cccc(CC(N)=O)c1 + chlorine (ClCl) = CP(C)c1cccc(CC(N)=O)c1Cl + hydrogen chloride (Cl) | chlorination of the aromatic ring | -29.3 | -28.0 |
| CP(C)c1cccc(CS(C)=O)c1 + nitric acid (O[N+](=O)[O-]) = CP(C)c1cccc(CS(C)=O)c1[N+](=O)[O-] + water (O) | nitration of the aromatic ring with nitric acid | -25.8 | -24.2 |
| CP(C)c1cccc(CS(C)=O)c1 + methane (C) = dimethyl sulfoxide (CS(C)=O) + Cc1cccc(P(C)C)c1 | exchange of groups with methane | 4.8 | 1.6 |
| CP(C)c1cccc(CS(C)=O)c1 + chlorine (ClCl) = CP(C)c1ccc(Cl)c(CS(C)=O)c1 + hydrogen chloride (Cl) | chlorination of the aromatic ring | -30.2 | -29.4 |
| CP(C)c1cccc(CS(C)=O)c1 + chlorine (ClCl) = CP(C)c1cc(Cl)cc(CS(C)=O)c1 + hydrogen chloride (Cl) | chlorination of the aromatic ring | -29.4 | -28.8 |
| CP(C)c1cccc(CS(C)=O)c1 + chlorine (ClCl) = CP(C)c1cccc(C(Cl)S(C)=O)c1 + hydrogen chloride (Cl) | chlorination of a saturated carbon | -26.6 | -25.7 |
| CP(C)c1cccc(CS(C)=O)c1 + chlorine (ClCl) = CP(C)c1cccc(CS(=O)CCl)c1 + hydrogen chloride (Cl) | chlorination of a saturated carbon | -25.9 | -24.7 |
| CP(C)c1cccc(CS(C)=O)c1 + nitric acid (O[N+](=O)[O-]) = CP(C)c1ccc([N+](=O)[O-])c(CS(C)=O)c1 + water (O) | nitration of the aromatic ring with nitric acid | -28.4 | -26.5 |
| CP(C)c1cccc(Cc2ccco2)c1 + methane (C) = Cc1cccc(P(C)C)c1 + 2-methylfuran (Cc1ccco1) | exchange of groups with methane | 2.4 | -0.9 |
| CP(C)c1cccc(Cc2ccco2)c1 + chlorine (ClCl) = CP(CCl)c1cccc(Cc2ccco2)c1 + hydrogen chloride (Cl) | chlorination of a saturated carbon | -26.0 | -25.3 |
| CP(C)c1cccc(Cc2ccco2)c1 + chlorine (ClCl) = CP(C)c1cccc(Cc2cc(Cl)co2)c1 + hydrogen chloride (Cl) | chlorination of the aromatic ring | -26.2 | -25.4 |
| CP(C)c1cccc(Cc2ccco2)c1 + nitric acid (O[N+](=O)[O-]) = CP(C)c1cc(Cc2ccco2)cc([N+](=O)[O-])c1 + water (O) | nitration of the aromatic ring with nitric acid | -30.6 | -28.8 |
| CP(C)c1cccc(Cc2ccco2)c1 + nitric acid (O[N+](=O)[O-]) = CP(C)c1cccc(Cc2occc2[N+](=O)[O-])c1 + water (O) | nitration of the aromatic ring with nitric acid | -29.1 | -26.9 |
| CP(C)c1cccc(Cc2ccco2)c1 + chlorine (ClCl) = CP(C)c1cccc(C(Cl)c2ccco2)c1 + hydrogen chloride (Cl) | chlorination of a saturated carbon | -26.9 | -26.2 |
| CP(C)c1cccc(Cc2ccco2)c1 + chlorine (ClCl) = CP(C)c1ccc(Cl)c(Cc2ccco2)c1 + hydrogen chloride (Cl) | chlorination of the aromatic ring | -29.5 | -28.7 |
| CS(=O)(=O)Cc1cccc(C2CO2)c1 + water (O) = CS(=O)(=O)Cc1cccc(C(O)CO)c1 | opening of the epoxide with water | -21.3 | -10.5 |
| CS(=O)(=O)Cc1cccc(C2CO2)c1 + chlorine (ClCl) = CS(=O)(=O)Cc1cccc(C2CO2)c1Cl + hydrogen chloride (Cl) | chlorination of the aromatic ring | -28.6 | -27.7 |
| CS(=O)(=O)Cc1cccc(C2CO2)c1 + chlorine (ClCl) = CS(=O)(=O)C(Cl)c1cccc(C2CO2)c1 + hydrogen chloride (Cl) | chlorination of a saturated carbon | -23.9 | -23.2 |
| CS(=O)(=O)Cc1cccc(C2CO2)c1 + nitric acid (O[N+](=O)[O-]) = CS(=O)(=O)Cc1cc(C2CO2)ccc1[N+](=O)[O-] + water (O) | nitration of the aromatic ring with nitric acid | -27.3 | -25.4 |
| CS(=O)(=O)Cc1cccc(C2CO2)c1 + chlorine (ClCl) = CS(=O)(=O)Cc1cc(Cl)cc(C2CO2)c1 + hydrogen chloride (Cl) | chlorination of the aromatic ring | -28.8 | -28.2 |
| CS(=O)(=O)Cc1cccc(C2CO2)c1 + methane (C) = dimethyl sulfone (CS(C)(=O)=O) + Cc1cccc(C2CO2)c1 | exchange of groups with methane | 3.9 | 1.1 |
| CS(=O)(=O)Cc1cccc(C2CO2)c1 + nitric acid (O[N+](=O)[O-]) = CS(=O)(=O)Cc1cc(C2CO2)cc([N+](=O)[O-])c1 + water (O) | nitration of the aromatic ring with nitric acid | -29.2 | -27.7 |
| CS(=O)(=O)Cc1cccc(C2CO2)c1 + chlorine (ClCl) = O=S(=O)(CCl)Cc1cccc(C2CO2)c1 + hydrogen chloride (Cl) | chlorination of a saturated carbon | -23.5 | -22.6 |